## Isomers of C5H7NO2 (calculated, isolated molecules, 298.15 K, from a machine-learned potential, ±0.8 kJ/mol)

isomer: ΔH relative to the lowest isomer listed (kJ/mol)
- COC[C@@H]1O[C@H]1C#N: 0.0
- COC[C@@H]1O[C@@H]1C#N: 0.1